Geometry (calculated, gas phase, Å, at the energy minimum)

CS(=O)(=O)NC(=S)NS, C2H6N2O2S3:

Rotational constants (GHz): 1.725, 0.647, 0.531

15
CS(=O)(=O)NC(=S)NS C2H6N2O2S3
C 1.789 0.985 -0.364
S 0.140 1.234 -0.930
O -0.568 1.933 0.096
O 0.172 1.709 -2.268
N -0.498 -0.288 -1.028
C -0.716 -1.188 0.019
S -0.740 -2.801 -0.276
N -0.929 -0.597 1.220
S -1.167 -1.456 2.655
H 2.330 0.408 -1.108
H 1.753 0.466 0.591
H 2.229 1.971 -0.244
H -0.364 -0.735 -1.924
H -1.101 0.400 1.232
H -2.330 -2.042 2.328

CS(=O)(=O)NC(=S)NS(C)(=O)=O, C3H8N2O4S3:

Rotational constants (GHz): 1.102, 0.433, 0.361

20
CS(=O)(=O)NC(=S)NS(C)(=O)=O C3H8N2O4S3
C -2.193 0.971 1.536
S -2.483 -0.055 0.136
O -3.716 -0.740 0.295
O -2.194 0.710 -1.035
N -1.322 -1.238 0.250
C 0.059 -1.074 0.193
S 1.045 -2.155 0.929
N 0.449 0.012 -0.536
S 1.946 0.764 -0.499
C 2.996 -0.346 -1.360
O 1.723 1.922 -1.299
O 2.377 0.869 0.849
H -2.912 1.784 1.478
H -1.178 1.359 1.483
H -2.346 0.383 2.436
H -1.614 -2.060 0.762
H -0.251 0.524 -1.067
H 2.635 -0.442 -2.379
H 2.992 -1.296 -0.833
H 3.985 0.106 -1.340

CS(=O)(=O)NC(=S)Nc1ccc(F)cc1, C8H9FN2O2S2:

Rotational constants (GHz): 1.030, 0.239, 0.205

24
CS(=O)(=O)NC(=S)Nc1ccc(F)cc1 C8H9FN2O2S2
C 3.182 0.777 0.915
S 2.658 -0.741 1.640
O 2.380 -1.655 0.574
O 3.543 -1.083 2.697
N 1.216 -0.381 2.367
C 0.075 0.120 1.699
S -0.778 1.332 2.422
N -0.162 -0.505 0.536
C -1.119 -0.223 -0.466
C -0.774 -0.608 -1.763
C -1.655 -0.410 -2.815
C -2.878 0.180 -2.547
F -3.735 0.383 -3.560
C -3.245 0.559 -1.271
C -2.362 0.352 -0.216
H 2.415 1.117 0.223
H 3.344 1.502 1.707
H 4.109 0.570 0.386
H 1.339 0.056 3.271
H 0.513 -1.221 0.290
H 0.190 -1.063 -1.948
H -1.404 -0.700 -3.823
H -4.214 1.005 -1.103
H -2.637 0.636 0.785

CS(=O)(=O)NC(=S)Nc1ccncc1, C7H9N3O2S2:

Rotational constants (GHz): 1.045, 0.321, 0.263

23
CS(=O)(=O)NC(=S)Nc1ccncc1 C7H9N3O2S2
C 1.439 1.459 2.491
S -0.063 2.234 1.996
O -1.120 1.291 2.192
O -0.122 3.540 2.551
N 0.101 2.457 0.364
C 0.284 1.449 -0.604
S 1.256 1.783 -1.890
N -0.419 0.333 -0.328
C -0.472 -0.912 -0.971
C 0.224 -1.275 -2.118
C 0.048 -2.569 -2.601
N -0.741 -3.491 -2.051
C -1.404 -3.119 -0.951
C -1.307 -1.864 -0.379
H 1.555 0.534 1.932
H 1.349 1.250 3.554
H 2.263 2.141 2.300
H 0.600 3.305 0.129
H -1.010 0.399 0.494
H 0.875 -0.585 -2.626
H 0.582 -2.872 -3.492
H -2.048 -3.865 -0.505
H -1.870 -1.625 0.514